Calculated reaction enthalpies from bond strengths (isolated molecules, 298.15 K, bond dissociation enthalpies in kJ/mol, ±2 kJ/mol)

O=C(NCO)c1ccccc1 + O (water) -> O=C(O)NCO + c1ccccc1 (benzene): ΔH -8 kJ/mol
  broken: C-C in O=C(NCO)c1ccccc1 430, O-H in O (water) 496
  formed: C-O in O=C(O)NCO 463, C-H in c1ccccc1 (benzene) 471